## Computed vibrations (gas phase, harmonic)

### C[C@H](O)[C@@H](O)C(=O)O, C4H8O4

Vibrational wavenumbers, cm⁻¹: 78, 87, 170, 232, 258, 290, 346, 378, 454, 483, 497, 559, 643, 665, 744, 882, 911, 969, 1029, 1104, 1122, 1165, 1205, 1262, 1299, 1349, 1355, 1384, 1413, 1433, 1472, 1500, 1508, 1812, 3028, 3045, 3095, 3125, 3141, 3736, 3774, 3798
Zero-point energy: 340 kJ/mol
Entropy at 298.15 K (vibrations below 60 cm^-1 counted as 60): 378.5 J/(mol K)
Rotational constants (GHz): 3.248, 1.529, 1.346

### Cc1ncn(CN)n1, C4H8N4

Vibrational wavenumbers, cm⁻¹: 69, 100, 114, 233, 278, 346, 420, 443, 633, 673, 712, 750, 866, 884, 908, 996, 1045, 1052, 1073, 1150, 1186, 1216, 1331, 1351, 1395, 1406, 1413, 1460, 1489, 1491, 1496, 1514, 1570, 1677, 3057, 3087, 3126, 3145, 3155, 3256, 3518, 3605
Zero-point energy: 351 kJ/mol
Entropy at 298.15 K (vibrations below 60 cm^-1 counted as 60): 366.5 J/(mol K)
Rotational constants (GHz): 5.024, 1.402, 1.182

### Cc1ccc(C(CN)CN)cc1, C10H16N2

Vibrational wavenumbers, cm⁻¹: 15, 33, 60, 97, 136, 165, 185, 196, 270, 282, 337, 340, 391, 414, 426, 477, 531, 572, 650, 698, 736, 821, 829, 850, 858, 885, 893, 962, 980, 985, 1008, 1036, 1039, 1058, 1065, 1117, 1125, 1142, 1162, 1187, 1204, 1233, 1245, 1273, 1316, 1336, 1339, 1383, 1388, 1407, 1418, 1428, 1448, 1497, 1498, 1502, 1518, 1554, 1621, 1656, 1665, 1666, 2970, 3031, 3039, 3040, 3064, 3084, 3105, 3127, 3164, 3167, 3181, 3184, 3492, 3499, 3575, 3586
Zero-point energy: 651 kJ/mol
Entropy at 298.15 K (vibrations below 60 cm^-1 counted as 60): 470.2 J/(mol K)
Rotational constants (GHz): 1.435, 0.587, 0.500

### NCCNC(=O)CCO, C5H12N2O2

Vibrational wavenumbers, cm⁻¹: 18, 46, 100, 118, 170, 218, 266, 285, 314, 362, 469, 507, 566, 618, 634, 731, 821, 884, 887, 930, 947, 1006, 1023, 1081, 1105, 1109, 1143, 1200, 1217, 1226, 1270, 1301, 1334, 1376, 1394, 1410, 1433, 1453, 1468, 1513, 1517, 1518, 1561, 1661, 1715, 3007, 3013, 3019, 3042, 3090, 3093, 3099, 3123, 3508, 3597, 3620, 3726
Zero-point energy: 484 kJ/mol
Entropy at 298.15 K (vibrations below 60 cm^-1 counted as 60): 418.7 J/(mol K)
Rotational constants (GHz): 4.755, 0.650, 0.596

### CC(=O)NCc1noc(Cl)n1, C5H6ClN3O2

Vibrational wavenumbers, cm⁻¹: 16, 32, 46, 86, 144, 184, 222, 242, 323, 382, 392, 468, 567, 616, 630, 658, 716, 756, 937, 980, 1007, 1014, 1022, 1051, 1062, 1166, 1244, 1248, 1268, 1320, 1406, 1445, 1481, 1495, 1505, 1535, 1563, 1603, 1749, 3054, 3061, 3085, 3146, 3153, 3651
Zero-point energy: 315 kJ/mol
Entropy at 298.15 K (vibrations below 60 cm^-1 counted as 60): 440.9 J/(mol K)
Rotational constants (GHz): 4.294, 0.347, 0.322

### O=C[C@H]1CCC(=O)[C@H](CO)C1, C8H12O3

Vibrational wavenumbers, cm⁻¹: 66, 75, 128, 143, 175, 220, 278, 294, 344, 353, 421, 476, 540, 554, 654, 668, 742, 755, 791, 863, 892, 914, 950, 987, 1004, 1008, 1068, 1101, 1125, 1133, 1157, 1168, 1214, 1244, 1254, 1296, 1320, 1335, 1352, 1381, 1392, 1394, 1410, 1422, 1436, 1483, 1490, 1505, 1507, 1758, 1778, 2906, 3000, 3014, 3036, 3040, 3050, 3056, 3095, 3098, 3108, 3129, 3797
Zero-point energy: 510 kJ/mol
Entropy at 298.15 K (vibrations below 60 cm^-1 counted as 60): 420.7 J/(mol K)
Rotational constants (GHz): 1.930, 0.804, 0.680